**Computed acidities (gas phase, 298.15 K, ±3 kJ/mol)**

CC(=O)OCOCCF:

{"ion_formed": "[CH2-]C(=O)OCOCCF", "atom": "C", "deprotonation_enthalpy_kj_per_mol": 1509}

NCCOC(=O)NCCc1ccccc1:

{"ion_formed": "NCCOC(=O)[N-]CCc1ccccc1", "atom": "N", "deprotonation_enthalpy_kj_per_mol": 1482}
{"ion_formed": "[NH-]CCOC(=O)NCCc1ccccc1", "atom": "N", "deprotonation_enthalpy_kj_per_mol": 1628}

CC(C)(C)CNC(=O)c1cccc(CN)c1:

{"ion_formed": "CC(C)(C)C[N-]C(=O)c1cccc(CN)c1", "atom": "N", "deprotonation_enthalpy_kj_per_mol": 1463}
{"ion_formed": "CC(C)(C)CNC(=O)c1cccc(C[NH-])c1", "atom": "N", "deprotonation_enthalpy_kj_per_mol": 1603}